## Enthalpies of isomers (calculated, isolated molecules, 298.15 K)

### C10H15NO3 (±3 kJ/mol)

isomer,enthalpy above the lowest of these (kJ/mol)
COc1ccc(CC(O)(O)CN)cc1,0.0
COCC(O)(O)Cc1ccc(N)cc1,5.9
CO[C@@](O)(CCO)c1ccc(N)cc1,8.3
COc1ccc(C[C@@](N)(O)CO)cc1,20.8
COc1ccc([C@@](N)(O)CCO)cc1,26.1

### C5H10N2O2 (±0.8 kJ/mol)

isomer,enthalpy above the lowest of these (kJ/mol)
C1NC[C@@H]2OCO[C@@H]2N1,0.0
C1NC[C@@H]2OCO[C@H]2N1,34.8

### C7H12FNO (±0.8 kJ/mol)

isomer,enthalpy above the lowest of these (kJ/mol)
CC(C)(C)[C@@H]1NC(=O)[C@H]1F,0.0
CC(C)(C)[C@@H]1NC(=O)[C@@H]1F,3.7

### C12H11NO (±1 kJ/mol)

isomer,enthalpy above the lowest of these (kJ/mol)
C=COC/C=C/c1ccc(C#N)cc1,0.0
C=COC/C=C\c1ccc(C#N)cc1,6.3

### C9H13NO2S3 (±3 kJ/mol)

isomer,enthalpy above the lowest of these (kJ/mol)
CS(=O)(=O)CSSCc1ccc(N)cc1,0.0
CSCNS(=O)(=O)c1cccc(SC)c1,49.3

### C7H8O2 (±1.7 kJ/mol)

isomer,enthalpy above the lowest of these (kJ/mol)
COc1ccc(O)cc1,0.0
C#CCCC(=O)OC=C,155.0
C=C(/C=C/C=O)[C@@H]1CO1,188.4
C#CC/C=C/C(=O)CO,189.5
C=CC[C@@H]1C=C1C(=O)O,207.1
C#CC(=C=O)CCOC,262.5
C#CC[C@@H](C=O)[C@H]1CO1,271.8
C#CC[C@@](O)(C#C)OC,332.2